# Enthalpies of homolysis, calculated (gas phase, 298.15 K, machine-learned potential, ±2 kJ/mol)

## O=CCNC(=O)CCc1ccccc1

bond,radicals formed,enthalpy of homolysis (kJ/mol)
C-H,O=CCNC(=O)CCc1[c]cccc1 + hydrogen atom ([H]),474.0
C-H,O=CCNC(=O)CCc1cc[c]cc1 + hydrogen atom ([H]),472.4
C-H,O=CCNC(=O)CCc1c[c]ccc1 + hydrogen atom ([H]),470.3
N-H,O=CC[N]C(=O)CCc1ccccc1 + hydrogen atom ([H]),466.4
C-C,[CH2]CC(=O)NCC=O + phenyl radical ([c]1ccccc1),436.0
C-N,[NH]CC=O + O=[C]CCc1ccccc1,412.5
C-H,O=CCNC(=O)[CH]Cc1ccccc1 + hydrogen atom ([H]),400.6
C-H,O=[C]CNC(=O)CCc1ccccc1 + hydrogen atom ([H]),381.5
C-N,[CH2]C=O + [NH]C(=O)CCc1ccccc1,378.7
C-C,O=[C]NCC=O + [CH2]Cc1ccccc1,378.6
C-H,O=CCNC(=O)C[CH]c1ccccc1 + hydrogen atom ([H]),370.4
C-H,O=C[CH]NC(=O)CCc1ccccc1 + hydrogen atom ([H]),335.5
C-C,formyl radical ([CH]=O) + [CH2]NC(=O)CCc1ccccc1,326.5
C-C,[CH2]C(=O)NCC=O + benzyl radical ([CH2]c1ccccc1),315.1

## O=C(NCC(F)(F)F)c1cccc(Cl)c1

bond,radicals formed,enthalpy of homolysis (kJ/mol)
C-F,O=C(NC[C](F)F)c1cccc(Cl)c1 + fluorine atom ([F]),534.9
C-H,O=C(NCC(F)(F)F)c1cc[c]c(Cl)c1 + hydrogen atom ([H]),480.2
C-H,O=C(NCC(F)(F)F)c1c[c]cc(Cl)c1 + hydrogen atom ([H]),473.7
C-H,O=C(NCC(F)(F)F)c1[c]c(Cl)ccc1 + hydrogen atom ([H]),470.8
C-H,O=C(NCC(F)(F)F)c1[c]ccc(Cl)c1 + hydrogen atom ([H]),466.9
N-H,O=C([N]CC(F)(F)F)c1cccc(Cl)c1 + hydrogen atom ([H]),449.2
C-C,O=[C]NCC(F)(F)F + Clc1c[c]ccc1,425.9
C-N,O=[C]c1cccc(Cl)c1 + [NH]CC(F)(F)F,405.8
C-Cl,O=C(NCC(F)(F)F)c1c[c]ccc1 + chlorine atom ([Cl]),403.9
C-N,[NH]C(=O)c1cccc(Cl)c1 + [CH2]C(F)(F)F,399.3
C-H,O=C(N[CH]C(F)(F)F)c1cccc(Cl)c1 + hydrogen atom ([H]),395.0
C-C,[CH2]NC(=O)c1cccc(Cl)c1 + F[C](F)F,385.3

## COC(=O)c1cc(Cl)nc(C2CC2)c1

bond,radicals formed,enthalpy of homolysis (kJ/mol)
C-H,COC(=O)c1[c]c(C2CC2)nc(Cl)c1 + hydrogen atom ([H]),486.1
C-H,COC(=O)c1[c]c(Cl)nc(C2CC2)c1 + hydrogen atom ([H]),485.8
C-C,COC(=O)c1c[c]nc(Cl)c1 + [CH]1CC1,473.3
C-H,COC(=O)c1cc(Cl)nc(C2[CH]C2)c1 + hydrogen atom ([H]),461.5
C-C,CO[C]=O + Clc1c[c]cc(C2CC2)n1,443.4
C-O,methoxy radical (C[O]) + O=[C]c1cc(Cl)nc(C2CC2)c1,426.1
C-H,COC(=O)c1cc(Cl)nc([C]2CC2)c1 + hydrogen atom ([H]),423.2
C-H,[CH2]OC(=O)c1cc(Cl)nc(C2CC2)c1 + hydrogen atom ([H]),416.3
C-Cl,COC(=O)c1c[c]nc(C2CC2)c1 + chlorine atom ([Cl]),389.0
C-O,methyl radical ([CH3]) + [O]C(=O)c1cc(Cl)nc(C2CC2)c1,372.6